# Electron affinities of radicals (calculated, gas phase, 298.15 K, from a machine-learned potential, ±0.5 kcal/mol)

{"radical": "COP(=O)(C=CC[S])OC", "anion": "COP(=O)(C=CC[S-])OC", "electron_affinity_kcal_per_mol": 59.8}